A distorted molecule, computed positions (Å), displacements from the relaxed shape (Å), forces (kcal/mol/Å, ±0.2) and work on the way back, half of force times distance (kcal/mol). Atoms in the order of the SMILES, hydrogens last

# CC(=O)Oc1ccncn1

atom	x (Å)	y (Å)	z (Å)	dx (Å)	dy (Å)	dz (Å)	Fx (kcal/mol/Å)	Fy (kcal/mol/Å)	Fz (kcal/mol/Å)	work (kcal/mol)
C1	0.139	3.135	0.053	0.000	0.000	0.000	0.4	0.2	-0.5	0.0
C2	-0.406	1.747	-0.044	0.000	0.000	0.000	-0.5	0.0	0.2	0.0
O3	-1.560	1.435	-0.097	0.000	0.000	0.000	0.6	-0.1	-0.1	0.0
O4	0.630	0.849	-0.069	0.000	0.000	0.000	0.3	0.2	-0.3	0.0
C5	0.365	-0.498	-0.116	0.000	0.000	0.000	-1.4	-0.5	1.3	0.0
C6	-0.574	-1.109	0.706	0.000	0.000	0.000	0.5	0.2	-0.2	0.0
C7	-0.660	-2.484	0.588	0.000	0.000	0.000	0.0	1.1	-0.2	0.0
N8	0.101	-3.194	-0.253	0.000	0.000	0.000	5.4	-1.2	-5.1	0.0
C9	0.960	-2.486	-0.976	0.000	0.000	0.000	48.5	-43.1	-52.9	0.0
N10	1.134	-1.162	-0.953	0.000	0.000	0.000	3.0	-5.7	-3.8	0.0
H11	0.893	3.290	-0.715	0.000	0.000	0.000	-0.4	0.0	0.2	0.0
H12	-0.671	3.848	-0.055	0.000	0.000	0.000	0.1	-0.2	0.1	0.0
H13	0.622	3.263	1.020	0.000	0.000	0.000	0.0	-0.1	0.1	0.0
H14	-1.197	-0.551	1.383	0.000	0.000	0.000	-0.4	0.2	0.2	0.0
H15	-1.366	-3.043	1.188	0.000	0.000	0.000	0.2	-0.2	-0.1	0.0
H16	1.717	-3.146	-1.797	0.127	-0.109	-0.136	-56.3	49.3	61.2	10.4

Sum of the work: 10.4 kcal/mol. Energy above the relaxed shape: 12.8 kcal/mol